# Computed enthalpies of homolysis (gas phase, 298.15 K, ±0.5 kcal/mol)

## C#CCSCC(N)=O

bond: radicals formed; enthalpy of homolysis (kcal/mol)
C-C: [C]#C + [CH2]SCC(N)=O; 117.0
C-S: C#C[CH2] + NC(=O)C[S]; 62.0
C-S: C#CC[S] + [CH2]C(N)=O; 72.6
C-C: C#CCS[CH2] + N[C]=O; 81.2
C-N: C#CCSC[C]=O + [NH2] (amino radical); 99.1
C-H: [C]#CCSCC(N)=O + [H] (hydrogen atom); 133.7
C-H: C#C[CH]SCC(N)=O + [H] (hydrogen atom); 83.1
C-H: C#CCS[CH]C(N)=O + [H] (hydrogen atom); 90.0
N-H: C#CCSCC([NH])=O + [H] (hydrogen atom); 113.2

## CN(C)C(O)C=CC=O

C-N: [CH3] (methyl radical) + C[N]C(O)C=CC=O; 80.0
C-N: C[N]C + O=CC=C[CH]O; 52.8
C-O: CN(C)[CH]C=CC=O + [OH] (hydroxyl radical); 71.3
C-C: CN(C)[CH]O + [CH]=CC=O; 97.0
C-C: [CH]=CC(O)N(C)C + [CH]=O (formyl radical); 97.7
C-H: [CH2]N(C)C(O)C=CC=O + [H] (hydrogen atom); 92.9
C-H: CN(C)[C](O)C=CC=O + [H] (hydrogen atom); 72.6
O-H: CN(C)C([O])C=CC=O + [H] (hydrogen atom); 107.3
C-H: CN(C)C(O)[C]=CC=O + [H] (hydrogen atom); 109.5
C-H: CN(C)C(O)C=[C]C=O + [H] (hydrogen atom); 109.1
C-H: CN(C)C(O)C=C[C]=O + [H] (hydrogen atom); 90.7

## CC(=O)C=CCC1CC1

C-C: [CH3] (methyl radical) + O=[C]C=CCC1CC1; 83.8
C-C: C[C]=O (acetyl radical) + [CH]=CCC1CC1; 96.8
C-C: [CH]=CC(C)=O + [CH2]C1CC1; 98.6
C-C: [CH2]C=CC(C)=O + [CH]1CC1; 81.6
C-H: [CH2]C(=O)C=CCC1CC1 + [H] (hydrogen atom); 96.1
C-H: CC(=O)[C]=CCC1CC1 + [H] (hydrogen atom); 109.8
C-H: CC(=O)C=[C]CC1CC1 + [H] (hydrogen atom); 107.3
C-H: CC(=O)C=C[CH]C1CC1 + [H] (hydrogen atom); 80.5
C-H: CC(=O)C=CC[C]1CC1 + [H] (hydrogen atom); 106.8
C-H: CC(=O)C=CCC1[CH]C1 + [H] (hydrogen atom); 108.9

## CC(=O)OCC=CBr

C-C: [CH3] (methyl radical) + O=[C]OCC=CBr; 94.5
C-O: C[C]=O (acetyl radical) + [O]CC=CBr; 99.5
C-O: CC([O])=O + [CH2]C=CBr; 71.8
C-C: [CH2]OC(C)=O + [CH]=CBr; 98.6
C-Br: [CH]=CCOC(C)=O + [Br] (bromine atom); 80.3
C-H: [CH2]C(=O)OCC=CBr + [H] (hydrogen atom); 98.6
C-H: CC(=O)O[CH]C=CBr + [H] (hydrogen atom); 82.7
C-H: CC(=O)OC[C]=CBr + [H] (hydrogen atom); 108.6
C-H: CC(=O)OCC=[C]Br + [H] (hydrogen atom); 108.6

## N#CC=CN=[N+]=[N-]

C-C: [C]#N + [CH]=CN=[N+]=[N-]; 133.5
C-N: [CH]=CC#N + [N]=[N+]=[N-]; 88.7
C-H: N#C[C]=CN=[N+]=[N-] + [H] (hydrogen atom); 109.8
C-H: N#CC=[C]N=[N+]=[N-] + [H] (hydrogen atom); 110.2

## CSCN=C=S

C-S: [CH3] (methyl radical) + [S]CN=C=S; 75.6
C-S: C[S] + [CH2]N=C=S; 63.3
C-N: [CH2]SC + [N]=C=S; 65.7
C-H: [CH2]SCN=C=S + [H] (hydrogen atom); 95.1
C-H: CS[CH]N=C=S + [H] (hydrogen atom); 85.2